# Computed bond dissociation enthalpies of CCC=CCCc1ccccc1 (isolated molecules, 298.15 K, machine-learned potential, ±2 kJ/mol)

bond: radicals formed; bond dissociation enthalpy (kJ/mol)
C-C: [CH3] + [CH2]C=CCCc1ccccc1; 315
C-C: [CH2]C + [CH]=CCCc1ccccc1; 421
C-C: [CH]=CCC + [CH2]Cc1ccccc1; 427
C-C: [CH2]C=CCC + [CH2]c1ccccc1; 265
C-C: [CH2]CC=CCC + [c]1ccccc1; 433
C-H: [CH2]CC=CCCc1ccccc1 + [H]; 424
C-H: C[CH]C=CCCc1ccccc1 + [H]; 356
C-H: CC[C]=CCCc1ccccc1 + [H]; 451
C-H: CCC=[C]CCc1ccccc1 + [H]; 451
C-H: CCC=C[CH]Cc1ccccc1 + [H]; 360
C-H: CCC=CC[CH]c1ccccc1 + [H]; 370
C-H: CCC=CCCc1[c]cccc1 + [H]; 471
C-H: CCC=CCCc1c[c]ccc1 + [H]; 470
C-H: CCC=CCCc1cc[c]cc1 + [H]; 472